Computed conformers (isolated molecules, atoms numbered as in the SMILES, hydrogens last, ±0.004 eV)

C=CCNC(=O)c1cccc(C(C)(C)C)c1:

conformer: shape, energy above the lowest (eV)
- 1: C1-C2-C3-N4 -121°; C2-C3-N4-C5 -84°; C3-N4-C5-O6 -7°; N4-C5-C7-C8 22°; C10-C11-C12-C13 -1°, 0.000
- 2: C1-C2-C3-N4 -7°; C2-C3-N4-C5 97°; C3-N4-C5-O6 6°; N4-C5-C7-C8 -20°; C10-C11-C12-C13 0°, 0.007
- 3: C1-C2-C3-N4 119°; C2-C3-N4-C5 150°; C3-N4-C5-O6 -4°; N4-C5-C7-C8 23°; C10-C11-C12-C13 1°, 0.007
- 4: C1-C2-C3-N4 -120°; C2-C3-N4-C5 -127°; C3-N4-C5-O6 0°; N4-C5-C7-C8 -22°; C10-C11-C12-C13 -118°, 0.009
- 5: C1-C2-C3-N4 -119°; C2-C3-N4-C5 -147°; C3-N4-C5-O6 3°; N4-C5-C7-C8 156°; C10-C11-C12-C13 -179°, 0.018

C=CCNC(=O)c1cccc(C=C)c1:

- 1: C1-C2-C3-N4 -121°; C2-C3-N4-C5 -87°; C3-N4-C5-O6 -6°; N4-C5-C7-C8 20°; C10-C11-C12-C13 173°, 0.000
- 2: C1-C2-C3-N4 -120°; C2-C3-N4-C5 -85°; C3-N4-C5-O6 -7°; N4-C5-C7-C8 22°; C10-C11-C12-C13 2°, 0.002
- 3: C1-C2-C3-N4 -119°; C2-C3-N4-C5 -85°; C3-N4-C5-O6 -6°; N4-C5-C7-C8 -157°; C10-C11-C12-C13 -172°, 0.005
- 4: C1-C2-C3-N4 -121°; C2-C3-N4-C5 -141°; C3-N4-C5-O6 2°; N4-C5-C7-C8 -23°; C10-C11-C12-C13 170°, 0.007

C=CCNC(=O)c1cccc(CC)c1:

- 1: C1-C2-C3-N4 121°; C2-C3-N4-C5 88°; C3-N4-C5-O6 6°; N4-C5-C7-C8 -22°; C10-C11-C12-C13 91°, 0.000
- 2: C1-C2-C3-N4 -121°; C2-C3-N4-C5 -96°; C3-N4-C5-O6 -5°; N4-C5-C7-C8 21°; C10-C11-C12-C13 -87°, 0.002
- 3: C1-C2-C3-N4 119°; C2-C3-N4-C5 148°; C3-N4-C5-O6 -3°; N4-C5-C7-C8 23°; C10-C11-C12-C13 -89°, 0.006
- 4: C1-C2-C3-N4 -122°; C2-C3-N4-C5 -117°; C3-N4-C5-O6 -2°; N4-C5-C7-C8 -24°; C10-C11-C12-C13 -89°, 0.011
- 5: C1-C2-C3-N4 -121°; C2-C3-N4-C5 -160°; C3-N4-C5-O6 5°; N4-C5-C7-C8 157°; C10-C11-C12-C13 -94°, 0.017

C=CCNC(=O)c1cccc(NC(C)=O)c1:

- 1: C1-C2-C3-N4 -122°; C2-C3-N4-C5 -88°; C3-N4-C5-O6 -5°; N4-C5-C7-C8 -162°; C10-C11-N12-C13 168°, 0.000
- 2: C1-C2-C3-N4 -119°; C2-C3-N4-C5 -142°; C3-N4-C5-O6 2°; N4-C5-C7-C8 159°; C10-C11-N12-C13 -169°, 0.008
- 3: C1-C2-C3-N4 -119°; C2-C3-N4-C5 -145°; C3-N4-C5-O6 2°; N4-C5-C7-C8 -20°; C10-C11-N12-C13 -2°, 0.009
- 4: C1-C2-C3-N4 -120°; C2-C3-N4-C5 -145°; C3-N4-C5-O6 3°; N4-C5-C7-C8 -20°; C10-C11-N12-C13 4°, 0.009
- 5: C1-C2-C3-N4 118°; C2-C3-N4-C5 156°; C3-N4-C5-O6 -5°; N4-C5-C7-C8 20°; C10-C11-N12-C13 -5°, 0.012

C=CCNC(=O)c1cccc(O)c1:

- 1: C1-C2-C3-N4 120°; C2-C3-N4-C5 89°; C3-N4-C5-O6 6°; N4-C5-C7-C8 -20°; C10-C11-O12-H23 -180°, 0.000
- 2: C1-C2-C3-N4 -119°; C2-C3-N4-C5 -144°; C3-N4-C5-O6 2°; N4-C5-C7-C8 -22°; C10-C11-O12-H23 -179°, 0.005
- 3: C1-C2-C3-N4 7°; C2-C3-N4-C5 -105°; C3-N4-C5-O6 -4°; N4-C5-C7-C8 -23°; C10-C11-O12-H23 -180°, 0.013
- 4: C1-C2-C3-N4 -121°; C2-C3-N4-C5 -90°; C3-N4-C5-O6 -6°; N4-C5-C7-C8 -158°; C10-C11-O12-H23 -1°, 0.031
- 5: C1-C2-C3-N4 120°; C2-C3-N4-C5 147°; C3-N4-C5-O6 -3°; N4-C5-C7-C8 -157°; C10-C11-O12-H23 -1°, 0.037

C=CCNC(=O)c1cccc(SC)c1:

- 1: C1-C2-C3-N4 -120°; C2-C3-N4-C5 -151°; C3-N4-C5-O6 4°; N4-C5-C7-C8 -22°; C10-C11-S12-C13 -178°, 0.000
- 2: C1-C2-C3-N4 -121°; C2-C3-N4-C5 -125°; C3-N4-C5-O6 -1°; N4-C5-C7-C8 -21°; C10-C11-S12-C13 -178°, 0.003
- 3: C1-C2-C3-N4 -121°; C2-C3-N4-C5 -114°; C3-N4-C5-O6 -3°; N4-C5-C7-C8 156°; C10-C11-S12-C13 7°, 0.033
- 4: C1-C2-C3-N4 -121°; C2-C3-N4-C5 -87°; C3-N4-C5-O6 -5°; N4-C5-C7-C8 -160°; C10-C11-S12-C13 -54°, 0.055
- 5: C1-C2-C3-N4 -121°; C2-C3-N4-C5 -87°; C3-N4-C5-O6 -6°; N4-C5-C7-C8 -158°; C10-C11-S12-C13 -110°, 0.061